## Calculated geometry (gas phase, Å, at the energy minimum)

29
C10H7F3N8O
H 0.9463 3.8779 1.5200
H -0.6973 2.6071 -3.4388
C -1.7092 -3.2230 -1.0717
N -0.7452 -2.4925 -0.5043
C 0.5023 1.1244 -0.0752
N 0.6493 -2.1783 1.4082
H 0.0432 -0.7881 -0.6178
N 0.8036 1.9052 0.9645
C -0.9789 -3.9145 1.3888
N 0.5658 -0.2380 0.0657
N 0.0860 1.5384 -1.2729
N 0.3091 3.7444 -0.4364
C 0.7007 3.2002 0.7138
H -0.0823 5.1941 -1.3617
N -2.3531 -4.2503 -0.5349
C -0.0011 2.8619 -1.4022
C -0.3763 -2.8398 0.7351
C -1.9763 -4.5838 0.7068
H -2.4918 -5.4220 1.1559
N -0.6614 4.5746 -3.0750
F 3.0051 0.3126 1.2454
C 2.2108 -0.4839 1.9606
O -0.4036 5.5828 -2.2051
C 1.0356 -0.9965 1.1122
H -0.6590 -4.1957 2.3795
F 1.7951 0.1720 3.0374
C -0.4707 3.3561 -2.6949
F 2.9458 -1.5069 2.3729
H -1.9926 -2.9384 -2.0758

Structure: O/N=C\c1ncnc(N/C(=N\c2ccncn2)C(F)(F)F)n1

20
C6H12O2
C 1.8486 -0.0318 -0.8621
H 2.4248 -0.8373 -1.3164
H 2.4727 0.4317 -0.1008
C -0.2034 -1.3636 -1.3608
H 0.7745 -1.2493 0.5409
H -0.3318 2.1081 1.7759
O -2.7081 0.5575 0.4809
H 0.7253 0.7414 2.1421
C -0.3368 0.5444 0.2695
C -1.5748 -0.0481 0.8956
H 1.6473 0.7109 -1.6371
H -0.4451 -0.7181 -2.2075
H -3.4300 0.1340 0.9633
C 0.3580 1.3845 1.3433
H -0.6538 1.1934 -0.5492
H -1.1327 -1.7862 -0.9792
H 0.4072 -2.1859 -1.7320
H 1.1957 1.9338 0.9212
C 0.5460 -0.5776 -0.2904
O -1.5836 -0.9416 1.7029

Structure: CC(C)[C@H](C)C(=O)O

30
C10H12F3NO3S
C -0.0863 0.3450 -3.5853
H 1.5452 -1.7794 0.6964
C 0.0954 0.8447 3.3677
C 0.3023 -0.1951 -0.0349
H -1.3727 -0.5126 -1.3766
F -1.2542 -0.2221 -3.9155
S -1.4574 -1.9088 1.1208
C 1.4502 0.8112 0.1700
C 0.1524 -0.1710 2.5070
F 0.7997 0.0451 -4.5157
F -0.2863 1.6664 -3.6032
N 1.0950 2.1171 0.1303
C -0.6287 -0.2570 1.2176
C -0.5019 0.1388 -1.2926
O -1.7861 1.8141 0.7142
H 0.7914 -1.0200 2.7139
H 1.4663 -1.7202 -1.0524
H -0.8310 1.1715 -1.3047
O 0.3756 -0.0916 -2.4078
H -2.6005 0.4397 1.9284
C 0.8783 -1.6098 -0.1453
H 0.6888 0.8284 4.2694
C -0.2931 -2.5783 -0.1099
H 0.0080 -3.5727 0.2084
O 2.5943 0.4390 0.3399
H -0.7920 -2.6560 -1.0740
H 1.8099 2.7861 0.3529
H -0.5254 1.7154 3.2041
H 0.1275 2.3871 0.1978
C -1.7648 0.7448 1.2790

Structure: C=C[C@]1(C=O)SCC[C@]1(COC(F)(F)F)C(N)=O

30
C10H12F3NO3S
C 0.3377 -0.1294 3.1620
H 1.6160 0.9036 -1.7900
F -3.9186 0.1692 -1.8297
C 2.7988 -0.0914 0.5442
H -1.2828 -1.0928 0.6564
C 1.3137 0.1491 0.8413
H 0.1349 -2.8720 -2.3471
C 0.4723 2.2825 -0.5918
C 0.9425 -0.6163 2.0818
H 0.0684 0.9145 3.2427
O 1.7962 -2.0910 -0.6829
H 1.2336 -1.6598 2.0446
H -0.5730 2.5613 -0.4677
O 3.5742 -0.4563 1.3874
F -3.4772 1.1869 0.0178
H 0.1156 -0.7749 3.9992
S 1.2126 1.9756 1.0442
C 0.3923 -0.1607 -0.3726
F -3.7033 -0.9463 0.0012
O -1.9374 -0.0440 -1.0082
C -1.0551 -0.1684 0.1306
N -0.0775 -1.9828 -1.9322
H -0.9491 -1.5282 -2.1322
H 3.1335 0.1877 -0.4661
C -3.2376 0.0885 -0.7010
H 0.9987 3.1053 -1.0680
H -0.0968 0.9391 -2.1966
C 0.6130 0.9852 -1.3734
C 0.7741 -1.5073 -0.9956
H -1.2197 0.6730 0.8016

Structure: C=C[C@]1(C=O)SCC[C@@]1(COC(F)(F)F)C(N)=O

29
C13H13NOS
H 0.1634 1.7903 1.1375
H -2.2548 1.7836 1.1043
N 6.5336 -1.8398 0.4649
H 3.1926 -2.7343 0.0690
C -2.2223 0.5980 -2.7338
H -2.9184 1.4108 -2.9329
C -3.3505 0.5325 -0.3327
H 4.7805 1.0883 1.1669
H -1.9748 0.0836 -3.6587
H -3.3651 -1.1095 1.1413
C -0.9671 0.1141 0.6170
C -2.2795 0.7731 0.7190
C 2.6400 0.9573 1.0343
C 1.7497 -1.1884 0.4182
S -3.0333 -0.5976 -1.6685
C 3.9306 0.4555 0.9582
H 2.4873 1.9933 1.3059
H -4.2573 0.3886 1.6812
C 4.1308 -0.8792 0.6087
H 0.9146 -1.8404 0.2065
C 1.5291 0.1510 0.7667
H -1.3191 0.9594 -2.2447
O -4.3361 -0.9136 -2.2948
C 3.0319 -1.7006 0.3384
H -3.9771 1.3656 -0.6264
C 0.1916 0.7429 0.8546
C -3.5066 -0.0425 1.0379
C 5.4598 -1.4103 0.5287
H -0.9736 -0.9319 0.3331

Structure: C[S@](=O)[C@H]1C[C@H]1/C=C/c1ccc(C#N)cc1